**Bond lengths and angles of OCC/C=C/C=C\C=C\C(F)F (calculated, isolated molecules, atoms numbered as in the SMILES, hydrogens last)**

bond,length (Å)
O1-C2,1.415
C2-C3,1.526
C3-C4,1.494
C4=C5,1.343
C5-C6,1.450
C6=C7,1.350
C7-C8,1.449
C8=C9,1.339
C9-C10,1.482
C10-F11,1.363
C10-F12,1.362

angle,value (degrees)
O1-C2-C3,112.0
C2-C3-C4,111.0
C3-C4-C5,124.4
C4-C5-C6,122.9
C5-C6-C7,126.3
C6-C7-C8,125.7
C7-C8-C9,123.1
C8-C9-C10,121.9
C9-C10-F11,110.4
C9-C10-F12,110.4
F11-C10-F12,106.2